Molecules relaxed and distorted, calculated positions (nm). Atoms in the order of the SMILES, hydrogens last

CC(=O)N[C@H]1C(=O)N[C@@H]1N

Relaxed:
atom x y z
C1 -0.0233 -0.0804 -0.2979
C2 -0.0528 -0.0519 -0.1530
O3 -0.1652 -0.0278 -0.1118
N4 0.0534 -0.0544 -0.0683
C5 0.0312 -0.0402 0.0723
C6 0.1577 -0.0060 0.1520
O7 0.2687 -0.0522 0.1584
N8 0.0972 0.1032 0.2071
C9 -0.0231 0.0968 0.1239
N10 -0.1448 0.1056 0.1982
H11 -0.0606 -0.1798 -0.3217
H12 0.0828 -0.0758 -0.3209
H13 -0.0774 -0.0088 -0.3591
H14 0.1447 -0.0818 -0.1003
H15 -0.0264 -0.1231 0.1139
H16 0.1357 0.1785 0.2619
H17 -0.0244 0.1708 0.0440
H18 -0.2232 0.0960 0.1349
H19 -0.1504 0.0310 0.2664

45.0 kJ/mol higher:
atom x y z
C1 -0.0231 -0.0804 -0.2929
C2 -0.0563 -0.0514 -0.1522
O3 -0.1670 -0.0266 -0.1133
N4 0.0529 -0.0548 -0.0666
C5 0.0334 -0.0437 0.0747
C6 0.1559 -0.0104 0.1529
O7 0.2714 -0.0511 0.1600
N8 0.0955 0.1025 0.2084
C9 -0.0231 0.1007 0.1219
N10 -0.1460 0.1006 0.1984
H11 -0.0641 -0.1796 -0.3254
H12 0.0801 -0.0738 -0.3208
H13 -0.0754 -0.0096 -0.3586
H14 0.1460 -0.0829 -0.1001
H15 -0.0261 -0.1235 0.1148
H16 0.1339 0.1783 0.2621
H17 -0.0240 0.1710 0.0453
H18 -0.2187 0.0934 0.1344
H19 -0.1512 0.0350 0.2683

C#CCC(=O)/C(=C\C=C)OC(C)=O

Relaxed:
atom x y z
C1 0.0338 -0.1406 -0.2871
C2 -0.0235 -0.0393 -0.2561
C3 -0.0947 0.0808 -0.2132
C4 -0.1438 0.0690 -0.0691
O5 -0.2619 0.0770 -0.0435
C6 -0.0401 0.0495 0.0354
C7 -0.0608 0.0171 0.1643
C8 -0.1880 -0.0089 0.2282
C9 -0.1940 -0.0405 0.3583
O10 0.0884 0.0733 -0.0121
C11 0.1812 -0.0276 -0.0053
C12 0.3060 0.0147 -0.0761
O13 0.1619 -0.1323 0.0491
H14 0.0835 -0.2304 -0.3146
H15 -0.1826 0.0975 -0.2749
H16 -0.0286 0.1672 -0.2213
H17 0.0273 0.0071 0.2265
H18 -0.2776 -0.0020 0.1687
H19 -0.1043 -0.0471 0.4186
H20 -0.2883 -0.0605 0.4069
H21 0.3836 -0.0590 -0.0595
H22 0.3376 0.1125 -0.0407
H23 0.2843 0.0227 -0.1825

16.4 kJ/mol higher:
atom x y z
C1 0.0338 -0.1406 -0.2871
C2 -0.0235 -0.0393 -0.2561
C3 -0.0947 0.0808 -0.2132
C4 -0.1438 0.0690 -0.0691
O5 -0.2619 0.0770 -0.0435
C6 -0.0401 0.0495 0.0354
C7 -0.0608 0.0171 0.1643
C8 -0.1880 -0.0089 0.2282
C9 -0.1940 -0.0405 0.3583
O10 0.0884 0.0733 -0.0121
C11 0.1812 -0.0276 -0.0053
C12 0.3060 0.0147 -0.0761
O13 0.1619 -0.1323 0.0491
H14 0.0835 -0.2304 -0.3146
H15 -0.1826 0.0975 -0.2749
H16 -0.0286 0.1672 -0.2213
H17 0.0273 0.0071 0.2265
H18 -0.2776 -0.0020 0.1687
H19 -0.0952 -0.0478 0.4247
H20 -0.2883 -0.0605 0.4069
H21 0.3836 -0.0590 -0.0595
H22 0.3376 0.1125 -0.0407
H23 0.2843 0.0227 -0.1825

O=[N+]([O-])c1ccc(-c2cnc[nH]2)cc1

102.9 kJ/mol higher:
atom x y z
O1 -0.1262 0.1767 0.4109
N2 -0.1129 0.2277 0.3006
O3 -0.1328 0.3457 0.2755
C4 -0.0701 0.1410 0.1905
C5 -0.0571 0.1954 0.0637
C6 -0.0160 0.1129 -0.0399
C7 0.0109 -0.0226 -0.0178
C8 0.0547 -0.1098 -0.1256
C9 0.1245 -0.2283 -0.1252
N10 0.1452 -0.2737 -0.2529
C11 0.0887 -0.1843 -0.3305
N12 0.0335 -0.0829 -0.2591
C13 -0.0040 -0.0741 0.1117
C14 -0.0439 0.0072 0.2164
H15 -0.0840 0.3314 0.0435
H16 -0.0022 0.1558 -0.1382
H17 0.1628 -0.2817 -0.0400
H18 0.0844 -0.1879 -0.4379
H19 -0.0201 -0.0067 -0.2964
H20 0.0145 -0.1790 0.1296
H21 -0.0561 -0.0311 0.3164

Relaxed:
atom x y z
O1 -0.1262 0.1767 0.4109
N2 -0.1129 0.2277 0.3006
O3 -0.1328 0.3457 0.2755
C4 -0.0701 0.1410 0.1905
C5 -0.0571 0.1954 0.0637
C6 -0.0160 0.1129 -0.0399
C7 0.0109 -0.0226 -0.0178
C8 0.0547 -0.1098 -0.1256
C9 0.1245 -0.2283 -0.1252
N10 0.1452 -0.2737 -0.2529
C11 0.0887 -0.1843 -0.3305
N12 0.0335 -0.0829 -0.2591
C13 -0.0040 -0.0741 0.1117
C14 -0.0439 0.0072 0.2164
H15 -0.0778 0.3000 0.0482
H16 -0.0022 0.1558 -0.1382
H17 0.1628 -0.2817 -0.0400
H18 0.0844 -0.1879 -0.4379
H19 -0.0201 -0.0067 -0.2964
H20 0.0145 -0.1790 0.1296
H21 -0.0561 -0.0311 0.3164

O=C(CCl)C[C@H](O)c1ccc(F)cc1

Relaxed:
atom x y z
O1 -0.1571 0.1187 0.2787
C2 -0.1126 0.1780 0.1826
C3 -0.1263 0.3290 0.1757
Cl4 -0.2215 0.3764 0.0328
C5 -0.0396 0.1089 0.0704
C6 -0.0462 -0.0433 0.0803
O7 0.0153 -0.0884 0.1994
C8 0.0237 -0.1063 -0.0373
C9 0.1541 -0.1536 -0.0262
C10 0.2193 -0.2078 -0.1365
C11 0.1521 -0.2136 -0.2572
F12 0.2144 -0.2660 -0.3640
C13 0.0222 -0.1679 -0.2716
C14 -0.0414 -0.1143 -0.1603
H15 -0.0287 0.3759 0.1665
H16 -0.1780 0.3644 0.2641
H17 -0.0795 0.1438 -0.0249
H18 0.0650 0.1409 0.0740
H19 -0.1515 -0.0734 0.0789
H20 -0.0373 -0.0520 0.2714
H21 0.2038 -0.1494 0.0695
H22 0.3202 -0.2456 -0.1298
H23 -0.0271 -0.1755 -0.3672
H24 -0.1435 -0.0793 -0.1695

93.6 kJ/mol higher:
atom x y z
O1 -0.1571 0.1187 0.2787
C2 -0.1126 0.1780 0.1826
C3 -0.1263 0.3290 0.1757
Cl4 -0.2215 0.3764 0.0328
C5 -0.0396 0.1089 0.0704
C6 -0.0462 -0.0433 0.0803
O7 0.0153 -0.0884 0.1994
C8 0.0237 -0.1063 -0.0373
C9 0.1541 -0.1536 -0.0262
C10 0.2193 -0.2078 -0.1365
C11 0.1521 -0.2136 -0.2572
F12 0.2144 -0.2660 -0.3640
C13 0.0222 -0.1679 -0.2716
C14 -0.0414 -0.1143 -0.1603
H15 -0.0287 0.3759 0.1665
H16 -0.1780 0.3644 0.2641
H17 -0.0795 0.1438 -0.0249
H18 0.0965 0.1504 0.0750
H19 -0.1515 -0.0734 0.0789
H20 -0.0373 -0.0520 0.2714
H21 0.2038 -0.1494 0.0695
H22 0.3202 -0.2456 -0.1298
H23 -0.0271 -0.1755 -0.3672
H24 -0.1435 -0.0793 -0.1695

Clc1ccc([C@H]2CCC=C[C@@H]2c2cccs2)cc1

182.1 kJ/mol higher:
atom x y z
Cl1 0.2798 0.4438 0.1529
C2 0.2254 0.2941 0.0973
C3 0.1745 0.2900 -0.0291
C4 0.1121 0.1588 -0.0713
C5 0.1184 0.0537 0.0101
C6 0.0460 -0.0807 -0.0351
C7 0.1420 -0.1985 -0.0175
C8 0.0890 -0.3235 -0.0917
C9 -0.0585 -0.3385 -0.0556
C10 -0.1428 -0.2390 0.0001
C11 -0.0899 -0.1095 0.0301
C12 -0.1827 0.0050 -0.0080
C13 -0.2192 0.1095 0.0742
C14 -0.3026 0.1992 0.0018
C15 -0.3361 0.1663 -0.1253
S16 -0.2545 0.0072 -0.1641
C17 0.1718 0.0621 0.1415
C18 0.2187 0.1799 0.1787
H19 0.1706 0.3729 -0.0965
H20 0.0783 0.1544 -0.1732
H21 0.0432 -0.0707 -0.1450
H22 0.2431 -0.1799 -0.0537
H23 0.1565 -0.2239 0.0875
H24 0.1436 -0.4099 -0.0531
H25 0.1019 -0.3126 -0.1922
H26 -0.1073 -0.4411 -0.0830
H27 -0.2437 -0.2678 0.0144
H28 -0.0718 -0.0942 0.1330
H29 -0.1783 0.1252 0.1730
H30 -0.3431 0.2863 0.0478
H31 -0.3971 0.2047 -0.1941
H32 0.1762 -0.0185 0.2056
H33 0.2588 0.1876 0.2850

Relaxed:
atom x y z
Cl1 0.2884 0.4422 0.1504
C2 0.2215 0.2921 0.0956
C3 0.1707 0.2826 -0.0331
C4 0.1174 0.1615 -0.0760
C5 0.1147 0.0500 0.0074
C6 0.0534 -0.0792 -0.0398
C7 0.1436 -0.2007 -0.0185
C8 0.0853 -0.3230 -0.0881
C9 -0.0612 -0.3380 -0.0594
C10 -0.1357 -0.2411 -0.0057
C11 -0.0831 -0.1039 0.0281
C12 -0.1811 0.0043 -0.0061
C13 -0.2189 0.1106 0.0711
C14 -0.3074 0.1997 0.0043
C15 -0.3351 0.1594 -0.1231
S16 -0.2544 0.0133 -0.1619
C17 0.1663 0.0627 0.1365
C18 0.2198 0.1828 0.1812
H19 0.1724 0.3687 -0.0983
H20 0.0764 0.1541 -0.1759
H21 0.0344 -0.0700 -0.1472
H22 0.2439 -0.1794 -0.0556
H23 0.1523 -0.2208 0.0886
H24 0.1380 -0.4132 -0.0564
H25 0.1007 -0.3155 -0.1961
H26 -0.1077 -0.4328 -0.0833
H27 -0.2407 -0.2589 0.0144
H28 -0.0680 -0.0976 0.1366
H29 -0.1830 0.1249 0.1720
H30 -0.3485 0.2891 0.0487
H31 -0.3995 0.2064 -0.1955
H32 0.1652 -0.0222 0.2038
H33 0.2598 0.1920 0.2811

N/C=C(/CCl)C1CC1

Relaxed:
atom x y z
N1 -0.0573 0.0775 0.2213
C2 -0.1253 0.0409 0.1066
C3 -0.0708 -0.0210 0.0004
C4 -0.1587 -0.0678 -0.1094
Cl5 -0.1722 -0.2489 -0.1113
C6 0.0741 -0.0532 -0.0058
C7 0.1537 -0.0149 -0.1273
C8 0.1767 0.0575 0.0022
H9 0.0429 0.0807 0.2123
H10 -0.0953 0.1559 0.2714
H11 -0.2318 0.0600 0.1094
H12 -0.1198 -0.0429 -0.2077
H13 -0.2602 -0.0305 -0.0993
H14 0.1033 -0.1468 0.0404
H15 0.1024 0.0394 -0.2053
H16 0.2296 -0.0834 -0.1618
H17 0.1399 0.1589 0.0087
H18 0.2688 0.0383 0.0554

103.1 kJ/mol higher:
atom x y z
N1 -0.0603 0.0782 0.2277
C2 -0.1222 0.0499 0.1032
C3 -0.0759 -0.0163 -0.0010
C4 -0.1615 -0.0726 -0.1057
Cl5 -0.1644 -0.2503 -0.1074
C6 0.0791 -0.0487 -0.0015
C7 0.1543 -0.0149 -0.1293
C8 0.1784 0.0528 0.0023
H9 0.0427 0.0799 0.2133
H10 -0.0927 0.1522 0.2765
H11 -0.2337 0.0556 0.0992
H12 -0.1241 -0.0384 -0.1980
H13 -0.2642 -0.0329 -0.0987
H14 0.1083 -0.1473 0.0436
H15 0.0982 0.0459 -0.2089
H16 0.2428 -0.0824 -0.1643
H17 0.1403 0.1617 0.0094
H18 0.2715 0.0392 0.0618